Calculated reaction thermochemistry (isolated molecules, 298.15 K, machine-learned potential, ±3 kJ/mol)

reaction: type, reaction enthalpy (kJ/mol)
CC#CC=[N+]=[N-] + O (water) -> CC#CCO + N#N (nitrogen): exchange of diazo nitrogen for water, -222
CC#CC=[N+]=[N-] + ClCl (chlorine) -> [N-]=[N+]=CC#CCCl + Cl (hydrogen chloride): chlorination of a saturated carbon, -98
CC#CC=[N+]=[N-] + C (methane) -> C=[N+]=[N-] (diazomethane) + CC#CC: exchange of groups with methane, 18
CC#CC=[N+]=[N-] + [H][H] (hydrogen) -> CC=CC=[N+]=[N-]: hydrogenation of the C#C bond to C=C, -172
CC#CC=[N+]=[N-] + C (methane) -> C#CC=[N+]=[N-] + CC (ethane): exchange of groups with methane, 30
COCCCC[N+](=O)[O-] + C (methane) -> CCCCOC + C[N+](=O)[O-] (nitromethane): exchange of groups with methane, 25
COCCCC[N+](=O)[O-] + C (methane) -> CCCC[N+](=O)[O-] + COC (dimethyl ether): exchange of groups with methane, 26
COCCCC[N+](=O)[O-] + ClCl (chlorine) -> COCCCC(Cl)[N+](=O)[O-] + Cl (hydrogen chloride): chlorination of a saturated carbon, -105
COCCCC[N+](=O)[O-] + 3 [H][H] (hydrogen) -> COCCCCN + 2 O (water): reduction of the nitro group with hydrogen, -423
COCCCC[N+](=O)[O-] + ClCl (chlorine) -> O=[N+]([O-])CCCCOCCl + Cl (hydrogen chloride): chlorination of a saturated carbon, -138
CC=CCC(=O)OC + O (water) -> CCC(O)CC(=O)OC: addition of water to the C=C bond, -51
CC=CCC(=O)OC + ClCl (chlorine) -> CC=CC(Cl)C(=O)OC + Cl (hydrogen chloride): chlorination of a saturated carbon, -110
CC=CCC(=O)OC + C=CC=C (1,3-butadiene) -> COC(=O)CC1CC=CCC1C: Diels-Alder reaction with 1,3-butadiene, -164
CC=CCC(=O)OC + Cl (hydrogen chloride) -> CCC(Cl)CC(=O)OC: addition of hydrogen chloride to the C=C bond, -66
CC=CCC(=O)OC + ClCl (chlorine) -> CC=CCC(=O)OCCl + Cl (hydrogen chloride): chlorination of a saturated carbon, -112
CC=CCC(=O)OC + Cl (hydrogen chloride) -> COC(=O)CCC(C)Cl: addition of hydrogen chloride to the C=C bond, -73
CC=CCC(=O)OC + Br (hydrogen bromide) -> CCC(Br)CC(=O)OC: addition of hydrogen bromide to the C=C bond, -73
CC=CCC(=O)OC + BrBr (bromine) -> COC(=O)CC(Br)C(C)Br: addition of bromine to the C=C bond, -124
O=C1CC(S)CN1CO + ClCl (chlorine) -> O=C1CC(S)(Cl)CN1CO + Cl (hydrogen chloride): chlorination of a saturated carbon, -117
O=C1CC(S)CN1CO + ClCl (chlorine) -> O=C1CC(S)CN1C(O)Cl + Cl (hydrogen chloride): chlorination of a saturated carbon, -139
O=C1CC(S)CN1CO -> O=CN1CC(S)CC1=O + [H][H] (hydrogen): loss of hydrogen from the alcohol, 40
NC(=O)c1conn1 + C (methane) -> Cc1conn1 + NC=O (formamide): exchange of groups with methane, 33
NC(=O)c1conn1 + ClCl (chlorine) -> NC(=O)c1nnoc1Cl + Cl (hydrogen chloride): chlorination of the aromatic ring, -97
NC(=O)c1conn1 + O[N+](=O)[O-] (nitric acid) -> NC(=O)c1nnoc1[N+](=O)[O-] + O (water): nitration of the aromatic ring with nitric acid, -50
NC(=O)c1conn1 + O (water) -> N (ammonia) + O=C(O)c1conn1: hydrolysis of the C(=O)-N bond, 21
Fc1ccc(F)s1 + ClCl (chlorine) -> Fc1cc(Cl)c(F)s1 + Cl (hydrogen chloride): chlorination of the aromatic ring, -105
Fc1ccc(F)s1 + O[N+](=O)[O-] (nitric acid) -> O=[N+]([O-])c1cc(F)sc1F + O (water): nitration of the aromatic ring with nitric acid, -97
CCC=CCC(F)(F)F + Br (hydrogen bromide) -> CCC(Br)CCC(F)(F)F: addition of hydrogen bromide to the C=C bond, -76
CCC=CCC(F)(F)F + BrBr (bromine) -> CCC(Br)C(Br)CC(F)(F)F: addition of bromine to the C=C bond, -113
CCC=CCC(F)(F)F + C (methane) -> CCC=CCC + FC(F)F (fluoroform): exchange of groups with methane, 42
CCC=CCC(F)(F)F + ClCl (chlorine) -> CCC=CC(Cl)C(F)(F)F + Cl (hydrogen chloride): chlorination of a saturated carbon, -104
CCC=CCC(F)(F)F + ClCl (chlorine) -> FC(F)(F)CC=CCCCl + Cl (hydrogen chloride): chlorination of a saturated carbon, -119
CCC=CCC(F)(F)F + C (methane) -> CC(F)(F)F + CC=CCC: exchange of groups with methane, 6
CCC=CCC(F)(F)F + Cl (hydrogen chloride) -> CCCC(Cl)CC(F)(F)F: addition of hydrogen chloride to the C=C bond, -55
CCC=CCC(F)(F)F + C=CC=C (1,3-butadiene) -> CCC1CC=CCC1CC(F)(F)F: Diels-Alder reaction with 1,3-butadiene, -158
C=C(F)C1CC1 + BrBr (bromine) -> FC(Br)(CBr)C1CC1: addition of bromine to the C=C bond, -113
C=C(F)C1CC1 + Br (hydrogen bromide) -> FC(CBr)C1CC1: addition of hydrogen bromide to the C=C bond, -61
C=C(F)C1CC1 + ClCl (chlorine) -> C=C(F)C1(Cl)CC1 + Cl (hydrogen chloride): chlorination of a saturated carbon, -113
C=C(F)C1CC1 + C=CC=C (1,3-butadiene) -> FC1(C2CC2)CC=CCC1: Diels-Alder reaction with 1,3-butadiene, -176
C=C(F)C1CC1 + Cl (hydrogen chloride) -> FC(CCl)C1CC1: addition of hydrogen chloride to the C=C bond, -51
C=C(F)C1CC1 + Br (hydrogen bromide) -> CC(F)(Br)C1CC1: addition of hydrogen bromide to the C=C bond, -80
C=C(F)C1CC1 + O (water) -> CC(O)(F)C1CC1: addition of water to the C=C bond, -93
C=C(F)C1CC1 + ClCl (chlorine) -> C=C(F)C1CC1Cl + Cl (hydrogen chloride): chlorination of a saturated carbon, -113